Calculated forces (kJ/mol/Å, ±0.9) and positions (Å), a distorted molecule. Atoms in the order of the SMILES, hydrogens last

OC1=C[C@@H]2CC[C@H]1C2

Energy above the relaxed shape: 119.4 kJ/mol

atom Fx Fy Fz x y z
O1 256.2 85.1 70.6 -0.112 -2.611 -0.764
C2 229.8 -191.7 -20.8 0.175 -1.243 -0.580
C3 -337.0 -242.6 -70.9 1.355 -0.544 -0.346
C4 81.5 294.4 -56.5 0.914 0.818 -0.110
C5 68.3 -301.1 198.1 0.184 0.927 1.223
C6 -108.0 202.1 -145.4 -1.099 0.071 0.982
C7 257.8 448.4 103.6 -0.950 -0.376 -0.517
C8 -179.6 1.0 525.9 -0.249 0.962 -1.148
H9 -156.1 27.1 -35.8 0.779 -3.037 -0.609
H10 176.9 -65.5 31.6 2.276 -0.963 -0.149
H11 -71.7 -31.1 -27.2 1.760 1.547 -0.146
H12 -12.0 111.0 -2.5 -0.063 1.892 1.577
H13 -99.0 94.9 -140.2 0.823 0.423 2.066
H14 -13.7 -72.5 118.3 -1.198 -0.825 1.524
H15 127.5 -116.4 2.2 -2.036 0.737 1.074
H16 -365.3 -147.0 -190.2 -1.797 -0.613 -0.960
H17 70.0 -70.9 -64.9 -0.902 1.847 -0.892
H18 74.6 -25.2 -295.7 0.037 0.885 -2.113